# Tautomeric equilibria (calculated, isolated molecules, 298.15 K, ±4 kJ/mol)

{"tautomer_a": "OC#CC=Cc1ccco1", "tautomer_b": "O=C=CC=Cc1ccco1", "delta_h_a_to_b_kj_per_mol": -131, "delta_g_a_to_b_kj_per_mol": -126}
{"tautomer_a": "O=C(N=c1cc[nH]nc1)c1ccc(F)c(B(O)O)c1F", "tautomer_b": "O=C(Nc1ccnnc1)c1ccc(F)c(B(O)O)c1F", "delta_h_a_to_b_kj_per_mol": -41, "delta_g_a_to_b_kj_per_mol": -42}
{"tautomer_a": "OB(O)c1c(F)ccc(C(O)=Nc2ccnnc2)c1F", "tautomer_b": "O=C(Nc1ccnnc1)c1ccc(F)c(B(O)O)c1F", "delta_h_a_to_b_kj_per_mol": -59, "delta_g_a_to_b_kj_per_mol": -58}